**Enthalpies of homolysis of N#CCC1C=CC=CC=C1 (calculated, gas phase, 298.15 K, from a machine-learned potential, ±0.5 kcal/mol)**

bond: radicals formed | enthalpy of homolysis (kcal/mol)
C-C: [C]#N + [CH2]C1C=CC=CC=C1 | 121.5
C-H: N#CCC1[C]=CC=CC=C1 + hydrogen atom, [H] | 110.0
C-H: N#CCC1C=C[C]=CC=C1 + hydrogen atom, [H] | 108.3
C-H: N#CCC1C=[C]C=CC=C1 + hydrogen atom, [H] | 107.7
C-H: N#C[CH]C1C=CC=CC=C1 + hydrogen atom, [H] | 93.7
C-H: N#CC[C]1C=CC=CC=C1 + hydrogen atom, [H] | 75.1
C-C: [CH2]C#N + [CH]1C=CC=CC=C1 | 57.5